Reaction enthalpies from bond strengths (calculated, gas phase, 298.15 K, bond dissociation enthalpies in kJ/mol, from a machine-learned potential, ±2 kJ/mol)

CC(=O)NC(N)C(=O)OCC=O + C → CN + CC(=O)NCC(=O)OCC=O: ΔH 36 kJ/mol
  broken: N-C in CC(=O)NC(N)C(=O)OCC=O 302, C-H in C 438
  formed: N-C in CN 352, C-H in CC(=O)NCC(=O)OCC=O 352

CC(=O)NC(N)C(=O)OCS + N → CC(=O)NC(N)C(=O)OCN + S: ΔH -2 kJ/mol
  broken: C-S in CC(=O)NC(N)C(=O)OCS 312, N-H in N 449
  formed: C-N in CC(=O)NC(N)C(=O)OCN 383, S-H in S 380